**Reaction energies (calculated, gas phase, 298.15 K, from a machine-learned potential, ±0.6 kcal/mol)**

reaction: type, reaction enthalpy (kcal/mol), ΔG (kcal/mol), log10 K
- C=CC1CCCC(CC)O1 + C → C=CC1CCCC(C)O1 + CC: exchange of groups with methane, 2.8, 2.0, -1.5